# Isomers of C12H18FN (calculated, gas phase, 298.15 K, machine-learned potential, ±1 kJ/mol)

isomer,enthalpy above the lowest of these (kJ/mol)
F[C@@H]1CC[C@@H](CCn2cccc2)CC1,1.1
F[C@@H]1CC[C@H](CCn2cccc2)CC1,0.0